Vibrations, calculated (gas phase, harmonic)

C=CC/C=C/CO[C@H](C=C)C1CCC1, C13H20O:

Vibrational wavenumbers, cm⁻¹: 23, 27, 52, 62, 74, 76, 93, 118, 134, 166, 217, 248, 287, 302, 330, 387, 402, 436, 449, 510, 553, 642, 670, 709, 786, 794, 816, 906, 911, 929, 936, 936, 946, 948, 963, 984, 996, 996, 1020, 1021, 1028, 1070, 1080, 1105, 1113, 1142, 1162, 1174, 1205, 1206, 1235, 1242, 1257, 1260, 1268, 1271, 1288, 1301, 1304, 1315, 1321, 1325, 1337, 1351, 1398, 1430, 1456, 1463, 1482, 1483, 1490, 1516, 1517, 1690, 1690, 1728, 2957, 2970, 3031, 3037, 3052, 3054, 3063, 3068, 3078, 3116, 3124, 3135, 3138, 3139, 3140, 3151, 3151, 3152, 3233, 3234
Zero-point energy: 787.1 kJ/mol
Entropy at 298.15 K (vibrations below 60 cm^-1 counted as 60): 541.0 J/(mol K)
Rotational constants (GHz): 1.545, 0.216, 0.195

C=CC/C=C\CO[C@H](C=C)C1CCC1, C13H20O:

Vibrational wavenumbers, cm⁻¹: 17, 34, 52, 71, 78, 103, 116, 148, 183, 206, 230, 247, 296, 338, 348, 368, 470, 522, 545, 570, 593, 626, 639, 709, 754, 777, 821, 893, 906, 914, 935, 938, 943, 946, 963, 971, 981, 989, 1013, 1016, 1024, 1026, 1048, 1075, 1082, 1098, 1136, 1158, 1181, 1202, 1234, 1251, 1256, 1259, 1272, 1277, 1282, 1308, 1312, 1327, 1343, 1344, 1377, 1381, 1409, 1442, 1443, 1455, 1478, 1481, 1490, 1514, 1518, 1688, 1689, 1711, 3001, 3023, 3045, 3052, 3062, 3066, 3071, 3074, 3098, 3114, 3127, 3138, 3138, 3143, 3145, 3156, 3157, 3162, 3238, 3245
Zero-point energy: 790.1 kJ/mol
Entropy at 298.15 K (vibrations below 60 cm^-1 counted as 60): 521.1 J/(mol K)
Rotational constants (GHz): 0.899, 0.442, 0.401

C=CC/C=C/CO[C@H](C=C)C=O, C10H14O2:

Vibrational wavenumbers, cm⁻¹: 22, 28, 62, 68, 75, 107, 111, 153, 196, 243, 290, 324, 357, 383, 388, 481, 503, 535, 618, 641, 673, 796, 901, 909, 939, 946, 955, 960, 994, 1003, 1019, 1020, 1047, 1074, 1089, 1089, 1114, 1157, 1179, 1242, 1280, 1290, 1308, 1319, 1324, 1328, 1352, 1360, 1390, 1410, 1445, 1457, 1482, 1502, 1688, 1690, 1720, 1782, 2928, 3006, 3031, 3031, 3079, 3101, 3134, 3143, 3150, 3154, 3160, 3177, 3238, 3259
Zero-point energy: 570.7 kJ/mol
Entropy at 298.15 K (vibrations below 60 cm^-1 counted as 60): 497.0 J/(mol K)
Rotational constants (GHz): 1.686, 0.358, 0.331

C=CC/C=C/CO[C@H](C=C)CC(=O)O, C11H16O3:

Vibrational wavenumbers, cm⁻¹: 18, 23, 36, 51, 80, 83, 103, 109, 145, 187, 215, 247, 278, 314, 332, 388, 396, 430, 496, 532, 545, 614, 648, 664, 677, 691, 814, 883, 896, 906, 937, 950, 954, 966, 988, 1003, 1020, 1023, 1024, 1072, 1086, 1110, 1128, 1165, 1169, 1178, 1236, 1252, 1269, 1283, 1298, 1317, 1321, 1325, 1348, 1350, 1384, 1422, 1441, 1444, 1456, 1461, 1482, 1518, 1690, 1692, 1728, 1817, 2994, 3008, 3029, 3043, 3062, 3076, 3126, 3136, 3141, 3146, 3153, 3153, 3158, 3236, 3247, 3765
Zero-point energy: 661.4 kJ/mol
Entropy at 298.15 K (vibrations below 60 cm^-1 counted as 60): 537.8 J/(mol K)
Rotational constants (GHz): 1.100, 0.257, 0.229